Computed bond lengths and angles (gas phase, atoms numbered as in the SMILES, hydrogens last)

C[C@H]1[C@@H](C(=O)Nc2ncc[nH]2)OC[C@@]1(CO)N(C)C:

bond	length (Å)
C1-C2	1.524
C2-C3	1.534
C3-C4	1.515
C4=O5	1.224
C4-N6	1.351
N6-C7	1.387
C7:N8	1.308
N8:C9	1.381
C9:C10	1.365
C10:N11	1.379
C3-O12	1.429
O12-C13	1.428
C13-C14	1.531
C14-C15	1.538
C15-O16	1.420
C14-N17	1.459
N17-C18	1.456
N17-C19	1.452
C14-C2	1.547
N11:C7	1.351

angle	value (degrees)
C1-C2-C3	112.5
C1-C2-C14	113.1
C3-C2-C14	100.1
C2-C3-C4	113.3
C2-C3-O12	106.4
C4-C3-O12	111.0
C3-C4-O5	120.8
C3-C4-N6	114.9
O5-C4-N6	124.3
C4-N6-C7	125.0
N6-C7-N8	123.8
N6-C7-N11	122.8
N8-C7-N11	113.4
C7-N8-C9	104.1

C[C@H]1[C@H](C(=O)O)[C@H](NCC(N)=O)[C@@H](Br)N1[Si](C)(C)[C@H](C)C(F)(F)F:

bond	length (Å)
C1-C2	1.518
C2-C3	1.530
C3-C4	1.502
C4=O5	1.203
C4-O6	1.346
C3-C7	1.531
C7-N8	1.455
N8-C9	1.446
C9-C10	1.525
C10-N11	1.353
C10=O12	1.218
C7-C13	1.529
C13-Br14	2.109
C13-N15	1.381
N15-Si16	1.753
Si16-C17	1.856
Si16-C18	1.855
Si16-C19	1.909
C19-C20	1.534
C19-C21	1.502
C21-F22	1.343
C21-F23	1.349
C21-F24	1.342
N15-C2	1.482

angle	value (degrees)
C1-C2-C3	112.4
C1-C2-N15	114.3
C3-C2-N15	103.2
C2-C3-C4	113.9
C2-C3-C7	104.1
C4-C3-C7	112.5
C3-C4-O5	125.9
C3-C4-O6	111.1
O5-C4-O6	123.0
C3-C7-N8	109.7
C3-C7-C13	99.7
N8-C7-C13	114.1
C7-N8-C9	114.9
N8-C9-C10	113.3

C[C@@H]1[C@H](C(=O)O)CCS[C@@H]1C(F)F:

bond	length (Å)
C1-C2	1.526
C2-C3	1.543
C3-C4	1.509
C4=O5	1.203
C4-O6	1.350
C3-C7	1.523
C7-C8	1.518
C8-S9	1.806
S9-C10	1.816
C10-C11	1.514
C11-F12	1.361
C11-F13	1.355
C10-C2	1.536

angle	value (degrees)
C1-C2-C3	112.7
C1-C2-C10	113.2
C3-C2-C10	109.4
C2-C3-C4	109.8
C2-C3-C7	114.1
C4-C3-C7	110.4
C3-C4-O5	125.8
C3-C4-O6	111.7
O5-C4-O6	122.4
C3-C7-C8	111.4
C7-C8-S9	112.9
C8-S9-C10	97.3
S9-C10-C11	107.1
S9-C10-C2	113.5

C[C@H]1[C@H](C(=O)O)NC[C@H]1C(F)F:

bond	length (Å)
C1-C2	1.524
C2-C3	1.533
C3-C4	1.533
C4=O5	1.201
C4-O6	1.333
C3-N7	1.474
N7-C8	1.476
C8-C9	1.528
C9-C10	1.501
C10-F11	1.358
C10-F12	1.361
C9-C2	1.536

angle	value (degrees)
C1-C2-C3	111.2
C1-C2-C9	113.9
C3-C2-C9	100.5
C2-C3-C4	111.2
C2-C3-N7	106.6
C4-C3-N7	110.3
C3-C4-O5	122.4
C3-C4-O6	114.1
O5-C4-O6	123.5
C3-N7-C8	109.0
N7-C8-C9	104.1
C8-C9-C10	112.3
C8-C9-C2	103.6
C10-C9-C2	115.1

C[C@H]1[C@H](C(=O)O)NC[C@@H]1C(F)F:

bond	length (Å)
C1-C2	1.519
C2-C3	1.551
C3-C4	1.528
C4=O5	1.200
C4-O6	1.335
C3-N7	1.472
N7-C8	1.468
C8-C9	1.528
C9-C10	1.501
C10-F11	1.362
C10-F12	1.359
C9-C2	1.537

angle	value (degrees)
C1-C2-C3	112.9
C1-C2-C9	114.5
C3-C2-C9	103.4
C2-C3-C4	111.5
C2-C3-N7	108.4
C4-C3-N7	110.4
C3-C4-O5	122.6
C3-C4-O6	114.2
O5-C4-O6	123.3
C3-N7-C8	105.7
N7-C8-C9	105.1
C8-C9-C10	112.4
C8-C9-C2	103.4
C10-C9-C2	113.1

C[C@H]1[C@@H](C(=O)O)NC[C@@H]1C(F)F:

bond	length (Å)
C1-C2	1.519
C2-C3	1.552
C3-C4	1.530
C4=O5	1.201
C4-O6	1.335
C3-N7	1.474
N7-C8	1.469
C8-C9	1.519
C9-C10	1.504
C10-F11	1.361
C10-F12	1.362
C9-C2	1.532

angle	value (degrees)
C1-C2-C3	116.3
C1-C2-C9	114.4
C3-C2-C9	102.7
C2-C3-C4	112.6
C2-C3-N7	105.3
C4-C3-N7	110.1
C3-C4-O5	122.7
C3-C4-O6	114.0
O5-C4-O6	123.2
C3-N7-C8	109.5
N7-C8-C9	101.9
C8-C9-C10	113.8
C8-C9-C2	102.9
C10-C9-C2	113.7